Enthalpies of isomers, computed (gas phase, 298.15 K)

**C8H15NO2 (±0.2 kcal/mol)**

| isomer | ΔH relative to the lowest isomer listed (kcal/mol) |
| --- | --- |
| CC(=O)N[C@@H]1CCCC[C@H]1O | 0.0 |
| CC(=O)N[C@@H]1CCCC[C@@H]1O | 1.1 |

**C6H9F3O2S2 (±0.2 kcal/mol)**

| isomer | ΔH relative to the lowest isomer listed (kcal/mol) |
| --- | --- |
| OC[C@@H]1CSCS[C@@H]1OC(F)(F)F | 0.0 |
| OC[C@@H]1CSCS[C@H]1OC(F)(F)F | 2.6 |

**C13H19N3O (±0.3 kcal/mol)**

| isomer | ΔH relative to the lowest isomer listed (kcal/mol) |
| --- | --- |
| C#C[C@@H]1N[C@@H]2CC[C@H](C=O)N[C@@]23C[C@H](CN)[C@@H]13 | 0.0 |
| C#C[C@@H]1N[C@@H]2CC[C@@H](C=O)N[C@]23C[C@@H](CN)[C@H]13 | 0.1 |
| C#C[C@@H]1N[C@@H]2CC[C@@H](C=O)N[C@@]23C[C@@H](CN)[C@H]13 | 25.3 |
| C#C[C@@H]1N[C@@H]2CC[C@@H](C=O)N[C@]23C[C@@H](CN)[C@@H]13 | 57.9 |

**C9H14N2OSi (±0.6 kcal/mol)**

| isomer | ΔH relative to the lowest isomer listed (kcal/mol) |
| --- | --- |
| C[Si](C)(C)c1ncccc1C(N)=O | 0.0 |
| CC(=O)NC[SiH2]c1ccc(N)cc1 | 19.2 |

**C12H14FN5O4 (±0.3 kcal/mol)**

| isomer | ΔH relative to the lowest isomer listed (kcal/mol) |
| --- | --- |
| OCC/C(=N\O)[C@@H](O)Cc1ncnc2nnc(F)c(CO)c12 | 0.0 |
| OCC/C(=N/O)[C@@H](O)Cc1ncnc2nnc(F)c(CO)c12 | 0.4 |

**C7H7BO4S (±0.6 kcal/mol)**

| isomer | ΔH relative to the lowest isomer listed (kcal/mol) |
| --- | --- |
| O=Cc1ccc(C(=O)CB(O)O)s1 | 0.0 |
| O=C(CC(=O)c1cccs1)B(O)O | 6.7 |